Geometry and vibrations of C[S@](=O)/C=C\[C@H](O)c1ccc(N)cc1, C10H13NO2S (calculated, gas phase, Å, at the energy minimum)

Frequencies (harmonic, cm-1): 13, 24, 68, 103, 156, 180, 192, 236, 257, 266, 268, 325, 358, 380, 410, 414, 448, 495, 536, 590, 639, 650, 652, 669, 699, 732, 773, 816, 822, 829, 839, 874, 936, 956, 963, 978, 985, 993, 1034, 1083, 1090, 1124, 1144, 1194, 1220, 1235, 1266, 1302, 1322, 1333, 1350, 1356, 1376, 1456, 1469, 1472, 1488, 1561, 1636, 1646, 1658, 1676, 2978, 3044, 3142, 3153, 3159, 3163, 3167, 3171, 3179, 3213, 3499, 3563, 3664
Zero-point energy: 568.9 kJ/mol
Entropy at 298.15 K (vibrations below 60 cm^-1 counted as 60): 489.3 J/(mol K)
Rotational constants (GHz): 1.907, 0.255, 0.247

27
C[S@](=O)/C=C\[C@H](O)c1ccc(N)cc1 C10H13NO2S
C -0.157 1.006 1.190
C -1.789 0.510 2.907
S 2.092 -0.867 -3.384
H -1.207 0.030 -1.816
H -3.406 -0.760 2.284
H 4.008 -0.883 -1.971
H 2.960 0.547 -1.690
H -0.063 1.750 3.199
C 3.413 -0.100 -2.437
O 1.214 0.241 -3.865
C -2.491 -0.266 1.983
C 1.314 -1.730 -2.039
H 0.701 1.036 -2.420
H -0.082 -2.070 -0.569
H -1.911 1.437 4.706
H 0.742 1.516 0.876
H -2.593 -0.994 -0.022
C -0.854 0.232 0.269
C -0.617 1.144 2.494
H 1.673 -2.750 -1.972
C -2.025 -0.397 0.682
H 4.017 0.466 -3.141
C 0.319 -1.322 -1.245
H -3.214 0.477 4.350
N -2.222 0.604 4.234
C -0.341 0.039 -1.140
O 0.519 1.103 -1.463